Computed reaction enthalpies from bond strengths (isolated molecules, 298.15 K, bond dissociation enthalpies in kJ/mol, from a machine-learned potential, ±2 kJ/mol)

CC(=O)C(=O)CC(F)F + C (methane) -> CCC(=O)C(=O)CC(F)F + [H][H] (hydrogen)
Broken: C-H in CC(=O)C(=O)CC(F)F 398.0, C-H in C (methane) 438.0
Formed: C-C in CCC(=O)C(=O)CC(F)F 348.8, H-H in [H][H] (hydrogen) 435.4
ΔH = 836.0 - 784.2 = 51.8 kJ/mol